# Geometry and vibrations (calculated, isolated molecules, Å, at the energy minimum)

## O/N=C/c1ccc(S)cc1F, C7H6FNOS

Frequencies (harmonic, cm-1): 58, 104, 120, 130, 197, 222, 238, 296, 363, 376, 414, 457, 476, 547, 574, 601, 687, 730, 830, 861, 875, 918, 952, 962, 983, 997, 1103, 1143, 1219, 1257, 1294, 1302, 1323, 1444, 1454, 1531, 1606, 1659, 1677, 2719, 3157, 3192, 3206, 3213, 3842
Zero-point energy: 3.181 eV
Entropy at 298.15 K (vibrations below 60 cm^-1 counted as 60): 425.1 J/(mol K)
Rotational constants (GHz): 2.406, 0.460, 0.386

17
O/N=C/c1ccc(S)cc1F C7H6FNOS
O 1.7893 3.6873 0.6733
N 1.4256 2.3495 0.8390
C 0.6296 1.9882 -0.0934
C 0.1186 0.6208 -0.1260
C 0.4421 -0.3381 0.8412
C -0.0531 -1.6273 0.7718
C -0.8974 -2.0008 -0.2786
S -1.5611 -3.6217 -0.4390
C -1.2384 -1.0660 -1.2520
C -0.7254 0.2130 -1.1521
F -1.0644 1.0997 -2.1024
H 2.3801 3.8381 1.4144
H 0.3311 2.6881 -0.8665
H 1.0952 -0.0492 1.6518
H 0.2150 -2.3468 1.5323
H -0.9998 -4.1210 0.6659
H -1.8869 -1.3138 -2.0798

## O/N=C/c1ccc(SCc2ccccn2)cc1, C13H12N2OS

Frequencies (harmonic, cm-1): 15, 28, 56, 60, 107, 118, 146, 160, 206, 240, 300, 339, 367, 385, 403, 410, 415, 443, 476, 509, 525, 588, 633, 643, 709, 727, 731, 759, 792, 838, 842, 848, 881, 897, 915, 955, 977, 984, 988, 991, 1010, 1014, 1034, 1068, 1111, 1115, 1139, 1162, 1177, 1206, 1239, 1245, 1275, 1282, 1289, 1312, 1334, 1345, 1434, 1450, 1462, 1472, 1509, 1539, 1601, 1619, 1640, 1648, 1678, 3058, 3118, 3121, 3176, 3177, 3179, 3190, 3204, 3208, 3211, 3214, 3844
Zero-point energy: 6.107 eV
Entropy at 298.15 K (vibrations below 60 cm^-1 counted as 60): 522.2 J/(mol K)
Rotational constants (GHz): 0.768, 0.205, 0.178

29
O/N=C/c1ccc(SCc2ccccn2)cc1 C13H12N2OS
O 4.9872 3.0911 1.9333
N 3.6036 3.0582 1.7215
C 3.1991 1.8505 1.6215
C 1.7888 1.5431 1.3978
C 1.3954 0.2126 1.2869
C 0.0642 -0.1344 1.0724
C -0.8972 0.8663 0.9626
S -2.6160 0.5791 0.7238
C -2.6996 -1.1983 0.4340
C -2.0457 -1.6752 -0.8374
C -2.2851 -1.0501 -2.0604
C -1.6803 -1.5575 -3.1988
C -0.8537 -2.6688 -3.0790
C -0.6713 -3.2185 -1.8190
N -1.2492 -2.7398 -0.7119
C -0.5071 2.2096 1.0691
C 0.8145 2.5439 1.2876
H 5.1659 4.0318 1.9930
H 3.9087 1.0302 1.7029
H 2.1376 -0.5712 1.3670
H -0.1990 -1.1778 0.9836
H -2.2868 -1.7470 1.2777
H -3.7720 -1.3974 0.4024
H -2.9218 -0.1780 -2.1030
H -1.8472 -1.0944 -4.1608
H -0.3580 -3.0972 -3.9373
H -0.0307 -4.0797 -1.6817
H -1.2529 2.9886 0.9802
H 1.1083 3.5801 1.3719

## O/N=C\c1ccc(SCc2ccccn2)cc1, C13H12N2OS

Frequencies (harmonic, cm-1): 14, 26, 37, 57, 98, 130, 151, 173, 247, 255, 315, 330, 363, 406, 410, 411, 426, 474, 478, 586, 589, 592, 633, 643, 726, 730, 759, 764, 790, 835, 841, 846, 856, 898, 916, 920, 944, 974, 984, 990, 1010, 1015, 1034, 1068, 1111, 1119, 1147, 1162, 1177, 1211, 1229, 1238, 1274, 1281, 1310, 1333, 1342, 1362, 1398, 1440, 1463, 1473, 1508, 1534, 1598, 1619, 1639, 1642, 1691, 3058, 3120, 3161, 3175, 3176, 3179, 3191, 3204, 3210, 3214, 3265, 3843
Zero-point energy: 6.128 eV
Entropy at 298.15 K (vibrations below 60 cm^-1 counted as 60): 516.6 J/(mol K)
Rotational constants (GHz): 0.766, 0.221, 0.194

29
O/N=C\c1ccc(SCc2ccccn2)cc1 C13H12N2OS
O 3.6886 -1.3058 -3.6337
N 3.6871 0.0928 -3.5824
C 2.6744 0.5764 -2.9628
C 1.5251 -0.0376 -2.2960
C 1.2496 -1.4120 -2.2241
C 0.1279 -1.8651 -1.5506
C -0.7564 -0.9724 -0.9368
S -2.1582 -1.6795 -0.1460
C -2.8425 -0.2946 0.7836
C -1.9443 0.2633 1.8579
C -1.2555 -0.5668 2.7410
C -0.4691 0.0115 3.7240
C -0.3925 1.3977 3.7907
C -1.1118 2.1404 2.8663
N -1.8754 1.5961 1.9128
C -0.4967 0.3958 -1.0047
C 0.6321 0.8432 -1.6763
H 4.5009 -1.4836 -4.1121
H 2.7061 1.6598 -2.9395
H 1.9130 -2.1207 -2.6872
H -0.0659 -2.9283 -1.4938
H -3.7473 -0.7123 1.2284
H -3.1454 0.5107 0.1179
H -1.3308 -1.6400 2.6392
H 0.0764 -0.6063 4.4232
H 0.2125 1.8925 4.5359
H -1.0759 3.2219 2.8820
H -1.1514 1.1157 -0.5367
H 0.8255 1.9073 -1.7200

## O/N=C/c1ccc2c(F)nc3c(c2c1)SCC3, C12H9FN2OS

Frequencies (harmonic, cm-1): 49, 95, 96, 104, 126, 174, 194, 201, 253, 272, 331, 344, 368, 403, 423, 432, 443, 455, 524, 580, 588, 616, 652, 668, 678, 694, 709, 788, 793, 851, 853, 888, 895, 964, 988, 996, 1002, 1009, 1021, 1047, 1091, 1149, 1177, 1204, 1218, 1252, 1285, 1292, 1300, 1322, 1362, 1408, 1417, 1434, 1445, 1475, 1480, 1493, 1538, 1600, 1629, 1672, 1678, 3034, 3071, 3113, 3127, 3145, 3177, 3207, 3222, 3840
Zero-point energy: 5.171 eV
Entropy at 298.15 K (vibrations below 60 cm^-1 counted as 60): 491.8 J/(mol K)
Rotational constants (GHz): 0.710, 0.261, 0.192

26
O/N=C/c1ccc2c(F)nc3c(c2c1)SCC3 C12H9FN2OS
O 3.7092 1.1407 -4.2495
N 3.4095 1.1528 -2.8882
C 2.2479 0.6626 -2.6820
C 1.7145 0.5676 -1.3245
C 2.4685 1.0109 -0.2053
C 1.9548 0.9151 1.0585
C 0.6650 0.3683 1.2609
C 0.0684 0.2306 2.5380
F 0.7836 0.6481 3.5865
N -1.0981 -0.2616 2.7935
C -1.8208 -0.6807 1.7258
C -1.3764 -0.6072 0.4280
C -0.0946 -0.0750 0.1531
C 0.4568 0.0373 -1.1424
S -2.5137 -1.2526 -0.7416
C -3.8415 -1.2078 0.5165
C -3.1612 -1.3377 1.8778
H 4.5875 1.5271 -4.2762
H 1.6438 0.3088 -3.5138
H 3.4518 1.4239 -0.3735
H 2.5230 1.2505 1.9132
H -0.1236 -0.2943 -1.9943
H -4.5415 -2.0109 0.3061
H -4.3523 -0.2506 0.4270
H -3.7484 -0.8763 2.6693
H -3.0121 -2.3894 2.1371

## O/N=C/c1ccc2c(N[C@H](Cl)[C@@H]3CCCCS3)cccc2c1, C17H19ClN2OS

Frequencies (harmonic, cm-1): 21, 38, 41, 53, 77, 103, 111, 116, 144, 160, 184, 192, 194, 231, 251, 306, 337, 346, 356, 363, 380, 408, 420, 433, 468, 477, 511, 518, 528, 564, 586, 594, 613, 629, 657, 663, 690, 751, 758, 768, 780, 800, 817, 831, 840, 876, 881, 898, 924, 957, 959, 962, 973, 981, 986, 1000, 1031, 1050, 1064, 1093, 1109, 1132, 1153, 1178, 1185, 1190, 1192, 1216, 1231, 1257, 1275, 1284, 1288, 1296, 1307, 1312, 1325, 1339, 1351, 1379, 1381, 1395, 1404, 1405, 1425, 1448, 1466, 1474, 1477, 1487, 1504, 1505, 1525, 1568, 1624, 1648, 1667, 1685, 3023, 3029, 3042, 3053, 3063, 3070, 3077, 3105, 3113, 3120, 3123, 3177, 3183, 3191, 3196, 3199, 3214, 3547, 3843
Zero-point energy: 9.063 eV
Entropy at 298.15 K (vibrations below 60 cm^-1 counted as 60): 613.1 J/(mol K)
Rotational constants (GHz): 0.561, 0.100, 0.089

41
O/N=C/c1ccc2c(N[C@H](Cl)[C@@H]3CCCCS3)cccc2c1 C17H19ClN2OS
O -7.1865 2.7214 2.3880
N -5.9291 2.8583 1.7913
C -5.2490 1.7875 1.9387
C -3.8932 1.6700 1.3996
C -3.1849 0.4665 1.6173
C -1.9135 0.2991 1.1303
C -1.2769 1.3253 0.3917
C 0.0419 1.1850 -0.1485
N 0.7154 -0.0169 0.0837
C 1.9818 -0.2871 -0.4472
Cl 1.9356 -0.4936 -2.2906
C 2.6066 -1.5015 0.2396
C 4.0407 -1.8391 -0.1815
C 4.2318 -2.7418 -1.4002
C 3.4697 -4.0565 -1.2953
C 1.9698 -3.8341 -1.2001
S 1.5151 -2.9492 0.3127
C 0.6134 2.2343 -0.8316
C -0.0837 3.4508 -0.9988
C -1.3506 3.6092 -0.5117
C -1.9760 2.5454 0.1888
C -3.2841 2.6880 0.6982
H -7.5921 3.5742 2.2185
H -5.6772 0.9417 2.4723
H -3.6537 -0.3284 2.1824
H -1.3981 -0.6278 1.3394
H 0.1369 -0.8442 0.1275
H 2.6385 0.5703 -0.3183
H 2.6453 -1.1902 1.2869
H 4.5091 -2.3262 0.6764
H 4.5745 -0.8983 -0.3407
H 3.9282 -2.2228 -2.3074
H 5.2989 -2.9493 -1.4933
H 3.6779 -4.6671 -2.1763
H 3.8049 -4.6181 -0.4202
H 1.4336 -4.7794 -1.1252
H 1.5967 -3.2928 -2.0675
H 1.5916 2.1304 -1.2759
H 0.3968 4.2557 -1.5369
H -1.8913 4.5352 -0.6502
H -3.8144 3.6163 0.5341

## O/N=C\c1ccc2c(N[C@H](Cl)[C@H]3CCCCS3)cccc2c1, C17H19ClN2OS

Frequencies (harmonic, cm-1): 14, 23, 38, 44, 73, 81, 105, 138, 145, 160, 176, 233, 239, 250, 276, 304, 316, 339, 368, 395, 398, 420, 426, 432, 437, 452, 485, 525, 533, 560, 595, 606, 620, 666, 675, 689, 705, 759, 764, 770, 795, 800, 818, 826, 838, 877, 881, 893, 912, 933, 938, 951, 968, 981, 982, 994, 1009, 1044, 1056, 1099, 1108, 1118, 1146, 1178, 1183, 1190, 1194, 1217, 1227, 1237, 1270, 1282, 1292, 1300, 1310, 1324, 1336, 1354, 1365, 1378, 1386, 1392, 1397, 1399, 1419, 1428, 1470, 1475, 1483, 1491, 1502, 1505, 1522, 1571, 1626, 1646, 1671, 1691, 3029, 3032, 3040, 3049, 3065, 3076, 3078, 3086, 3100, 3109, 3163, 3176, 3183, 3195, 3198, 3212, 3251, 3572, 3842
Zero-point energy: 9.074 eV
Entropy at 298.15 K (vibrations below 60 cm^-1 counted as 60): 609.8 J/(mol K)
Rotational constants (GHz): 0.477, 0.114, 0.103

41
O/N=C\c1ccc2c(N[C@H](Cl)[C@H]3CCCCS3)cccc2c1 C17H19ClN2OS
O -5.9927 -1.5043 -2.7033
N -6.0084 -2.5312 -1.7561
C -4.8993 -2.6584 -1.1255
C -3.6206 -1.9473 -1.2005
C -2.5989 -2.4307 -0.3412
C -1.3576 -1.8554 -0.3108
C -1.0497 -0.7469 -1.1380
C 0.2305 -0.1052 -1.1316
N 1.2094 -0.5832 -0.2648
C 2.3506 0.1830 0.0453
Cl 3.6303 -0.0042 -1.2543
C 3.0014 -0.2397 1.3690
C 4.0822 0.7408 1.8262
C 3.5475 2.1178 2.2160
C 2.5163 2.0706 3.3392
C 1.3127 1.2098 2.9865
S 1.7856 -0.5120 2.6916
C 0.4665 0.9487 -1.9894
C -0.5477 1.4166 -2.8513
C -1.7859 0.8373 -2.8635
C -2.0591 -0.2599 -2.0071
C -3.3342 -0.8732 -2.0205
H -6.8746 -1.5675 -3.0759
H -4.9475 -3.4634 -0.4012
H -2.8092 -3.2788 0.2972
H -0.6133 -2.2787 0.3488
H 0.8711 -1.1011 0.5311
H 2.1421 1.2527 0.0212
H 3.4439 -1.2247 1.2117
H 4.8189 0.8443 1.0292
H 4.5883 0.2959 2.6841
H 3.1085 2.6109 1.3444
H 4.3880 2.7412 2.5223
H 2.9784 1.6746 4.2460
H 2.1726 3.0828 3.5623
H 0.5960 1.1733 3.8056
H 0.7915 1.5973 2.1085
H 1.4418 1.4102 -2.0298
H -0.3288 2.2459 -3.5091
H -2.5645 1.1946 -3.5228
H -4.0821 -0.4826 -2.6894